# Computed isomers of C11H14O (isolated molecules, 298.15 K, from a machine-learned potential, ±0.02 eV)

isomer: relative enthalpy (eV)
- CCc1ccc(CC(C)=O)cc1: 0.000
- C[C@H](CCC=O)c1ccccc1: 0.295
- C=Cc1cc(CC)cc(CO)c1: 0.728
- C/C=C/OCc1ccc(C)cc1: 1.031
- OC[C@H]1C[C@@H]1Cc1ccccc1: 1.095
- c1cc(C2CC2)oc1C1CCC1: 2.298
- C#CC/C=C/[C@H](C=O)C1CCC1: 3.589
- C=CC/C=C/O[C@H](C#CC)C=C: 4.119